Proton affinities of O=CCNS(=O)(=O)c1ccccc1, calculated (isolated molecules, 298.15 K, ±0.6 kcal/mol)

| ion formed | atom | proton affinity (kcal/mol) |
| --- | --- | --- |
| O=CCNS(=O)(=[OH+])c1ccccc1 | O | 203.2 |